Conformers (calculated, gas phase, atoms numbered as in the SMILES, hydrogens last, machine-learned potential, ±0.4 kJ/mol)

**CC(C)COc1ncc(Oc2ccoc2)c(B(O)O)n1**

conformer	shape	energy above the lowest (kJ/mol)
1	C1-C2-C4-O5 -179°; C2-C4-O5-C6 81°; C4-O5-C6-N7 3°; C8-C9-O10-C11 72°; C9-O10-C11-C12 -170°; hydrogen bond O19-H···N20 2.22 Å	0.0
2	C1-C2-C4-O5 -59°; C2-C4-O5-C6 -80°; C4-O5-C6-N7 177°; C8-C9-O10-C11 67°; C9-O10-C11-C12 -168°; hydrogen bond O18-H···N20 2.23 Å	1.0
3	C1-C2-C4-O5 -58°; C2-C4-O5-C6 -82°; C4-O5-C6-N7 179°; C8-C9-O10-C11 71°; C9-O10-C11-C12 -171°; hydrogen bond O19-H···N20 2.24 Å	1.1
4	C1-C2-C4-O5 -179°; C2-C4-O5-C6 80°; C4-O5-C6-N7 -176°; C8-C9-O10-C11 98°; C9-O10-C11-C12 174°; hydrogen bond O18-H···N20 2.18 Å	4.9
5	C1-C2-C4-O5 -174°; C2-C4-O5-C6 -179°; C4-O5-C6-N7 -180°; C8-C9-O10-C11 -71°; C9-O10-C11-C12 169°	9.6

**CC(C)COc1nnn(C)n1**

conformer	shape	energy above the lowest (kJ/mol)
1	C1-C2-C4-O5 60°; C2-C4-O5-C6 179°; C4-O5-C6-N7 -1°	0.0
2	C1-C2-C4-O5 59°; C2-C4-O5-C6 79°; C4-O5-C6-N7 5°	0.3
3	C1-C2-C4-O5 62°; C2-C4-O5-C6 178°; C4-O5-C6-N7 -1°	1.2
4	C1-C2-C4-O5 177°; C2-C4-O5-C6 179°; C4-O5-C6-N7 -178°	1.5
5	C1-C2-C4-O5 59°; C2-C4-O5-C6 80°; C4-O5-C6-N7 -177°	3.0

**CC(C)COc1nsnc1/C=N/O[Si](C)(C)C**

conformer	shape	energy above the lowest (kJ/mol)
1	C1-C2-C4-O5 -60°; C2-C4-O5-C6 -179°; C4-O5-C6-N7 0°; N9-C10-C11-N12 -173°; C11-N12-O13-Si14 -179°	0.0
2	C1-C2-C4-O5 65°; C2-C4-O5-C6 -174°; C4-O5-C6-N7 1°; N9-C10-C11-N12 -175°; C11-N12-O13-Si14 -175°	0.3
3	C1-C2-C4-O5 180°; C2-C4-O5-C6 81°; C4-O5-C6-N7 6°; N9-C10-C11-N12 -176°; C11-N12-O13-Si14 -179°	3.0

**CC(C)C[P@@](C)[C@H](Cl)c1nn[nH]n1**

conformer	shape	energy above the lowest (kJ/mol)
1	C1-C2-C4-P5 -61°; C2-C4-P5-C6 -169°; C4-P5-C7-Cl8 -52°; P5-C7-C9-N10 57°	0.0
2	C1-C2-C4-P5 62°; C2-C4-P5-C6 163°; C4-P5-C7-Cl8 -55°; P5-C7-C9-N10 59°	2.5
3	C1-C2-C4-P5 61°; C2-C4-P5-C6 163°; C4-P5-C7-Cl8 -54°; P5-C7-C9-N10 -121°	3.5
4	C1-C2-C4-P5 167°; C2-C4-P5-C6 167°; C4-P5-C7-Cl8 -176°; P5-C7-C9-N10 -105°	4.2
5	C1-C2-C4-P5 -170°; C2-C4-P5-C6 78°; C4-P5-C7-Cl8 -172°; P5-C7-C9-N10 -116°	6.6

**CC(C)C[P@@](C)[C@@H]1CC[C@@]1(CCO)/C(N)=N/O**

conformer	shape	energy above the lowest (kJ/mol)
1	C1-C2-C4-P5 171°; C2-C4-P5-C6 176°; C4-P5-C7-C8 -71°; C9-C10-C11-C12 177°; C10-C11-C12-O13 49°; hydrogen bond N15-H···O13 2.03 Å	0.0
2	C1-C2-C4-P5 -69°; C2-C4-P5-C6 174°; C4-P5-C7-C8 -77°; C9-C10-C11-C12 73°; C10-C11-C12-O13 75°; hydrogen bond O13-H···N16 2.20 Å	3.8
3	C1-C2-C4-P5 -60°; C2-C4-P5-C6 98°; C4-P5-C7-C8 -178°; C9-C10-C11-C12 71°; C10-C11-C12-O13 101°; hydrogen bond O13-H···N16 1.94 Å	13.0
4	C1-C2-C4-P5 61°; C2-C4-P5-C6 70°; C4-P5-C7-C8 -70°; C9-C10-C11-C12 81°; C10-C11-C12-O13 -52°; hydrogen bond N15-H···O13 2.10 Å	17.4
5	C1-C2-C4-P5 67°; C2-C4-P5-C6 77°; C4-P5-C7-C8 -69°; C9-C10-C11-C12 -176°; C10-C11-C12-O13 -84°	20.9

**CC(C)C[P@@](C)[C@@H]1CC[C@@]1(CCO)/C(N)=N\O**

conformer	shape	energy above the lowest (kJ/mol)
1	C1-C2-C4-P5 -175°; C2-C4-P5-C6 69°; C4-P5-C7-C8 -79°; C9-C10-C11-C12 84°; C10-C11-C12-O13 -64°; hydrogen bond O13-H···O17 1.93 Å	0.0
2	C1-C2-C4-P5 -170°; C2-C4-P5-C6 79°; C4-P5-C7-C8 -173°; C9-C10-C11-C12 71°; C10-C11-C12-O13 -65°	16.6
3	C1-C2-C4-P5 67°; C2-C4-P5-C6 96°; C4-P5-C7-C8 -77°; C9-C10-C11-C12 175°; C10-C11-C12-O13 82°	17.2
4	C1-C2-C4-P5 -58°; C2-C4-P5-C6 98°; C4-P5-C7-C8 -55°; C9-C10-C11-C12 168°; C10-C11-C12-O13 60°	20.6